# Isomers (calculated, isolated molecules, 298.15 K)

## C11H8FNS (±0.6 kcal/mol)

isomer: relative enthalpy (kcal/mol)
- Fc1ccc(-c2cccnc2S)cc1: 6.3
- Fc1cc(-c2ccccc2)cc(S)n1: 0.0

## C5H4N2O3 (±0.2 kcal/mol)

- C#C[C@H]1C(=O)N[C@H]1[N+](=O)[O-]: 0.2
- C#C[C@H]1C(=O)N[C@@H]1[N+](=O)[O-]: 0.0

## C11H19F2NOSSi (±0.3 kcal/mol)

- C[Si](C)(C)[C@H]1S[C@@]2(C=O)CCC[C@@H]2N1C(F)F: 10.6
- C[Si](C)(C)[C@H]1S[C@]2(C=O)CCC[C@H]2N1C(F)F: 9.8
- C[Si](C)(C)[C@H]1S[C@@]2(C=O)CCC[C@H]2N1C(F)F: 1.1
- C[Si](C)(C)[C@H]1S[C@]2(C=O)CCC[C@@H]2N1C(F)F: 0.0

## C6H5NO2 (±0.4 kcal/mol)

- C=Cc1nc(C=O)co1: 39.2
- O=C=NCc1ccco1: 30.0
- C=C(C#N)/C=C/C(=O)O: 27.5
- O=Cc1ccc(O)cn1: 20.7
- O=Cc1ccncc1O: 18.0
- 2-carboxypyridine (O=C(O)c1ccccn1): 0.0